# Calculated geometry (gas phase, Å, at the energy minimum)

## OC[C@H]1CC[C@H]2OCCC[C@@H]12, C9H16O2

Rotational constants (GHz): 1.710, 0.991, 0.924

27
C9H16O2
C -0.324 -0.209 -2.041
C -0.457 -0.871 -0.666
O 2.022 1.106 -0.599
C -0.260 -1.561 1.926
C -0.832 0.248 0.328
H 1.182 2.181 0.964
H 0.707 -0.314 -2.369
H -1.028 2.386 0.001
H -1.925 0.259 0.397
H 0.062 -1.826 2.933
C 1.036 1.993 -0.106
C 0.684 -2.207 0.909
O 0.799 -1.437 -0.288
H -0.119 1.925 -2.500
H 1.205 2.939 -0.620
H 1.793 0.201 -0.346
H -1.745 1.429 -2.041
H 1.696 -2.267 1.308
H 0.353 -3.218 0.653
H -1.275 -1.943 1.803
H -0.832 0.458 2.488
H 0.769 0.309 1.792
H -0.962 -0.691 -2.779
C -0.684 1.271 -1.837
C -0.258 -0.052 1.714
C -0.404 1.562 -0.357
H -1.203 -1.672 -0.667

## OC[C@H]1CC[C@@H]2OCCC[C@H]12, C9H16O2

Rotational constants (GHz): 1.856, 0.857, 0.660

27
C9H16O2
H -2.074 -0.060 0.055
C 0.170 -0.557 -1.316
H -2.566 1.824 1.690
H 1.223 -2.485 -1.246
H -0.020 0.956 -3.454
O 0.813 1.102 -3.002
C 1.469 -1.281 0.578
H -0.901 2.346 1.505
C 0.652 -1.824 -0.593
C -0.008 0.499 -0.204
C -1.467 0.848 0.085
H 2.440 -0.923 0.233
C 1.180 -0.113 -2.363
H 1.249 0.636 1.609
H -0.199 -2.385 -0.210
H 1.635 -2.003 1.374
H 2.146 0.085 -1.898
H -0.782 -0.736 -1.826
C 0.646 -0.102 1.068
O -0.353 -0.609 1.940
H -1.997 -0.062 2.943
C -1.129 0.433 2.512
C -1.558 1.474 1.468
H -1.848 1.523 -0.682
H -0.564 0.906 3.323
H 1.324 -0.908 -3.102
H 0.515 1.415 -0.487

## OC[C@H]1CCC[C@H](C[C@@H]2CC[C@@H]3CCCC[C@@H]3C2)C1, C18H32O

Rotational constants (GHz): 0.832, 0.144, 0.139

51
C18H32O
H 2.240 0.620 0.831
H 5.474 -1.002 -0.388
H -2.232 -0.794 2.902
C 2.171 0.013 -0.075
C 4.478 -0.043 -2.059
C -4.196 -0.899 0.197
H -4.449 -1.649 3.568
H -0.501 0.842 -0.654
H -1.566 -1.566 0.851
H 3.503 0.565 -4.527
H -3.529 -2.529 1.448
H 0.880 -1.489 0.739
C -0.404 0.872 1.477
H 5.103 0.811 -2.323
H -0.254 0.161 2.296
H 3.087 -1.861 -0.655
H -1.670 2.176 2.646
H -1.757 2.431 0.911
C -2.958 -0.004 0.282
C 3.334 -0.991 -0.038
C -2.946 0.785 1.600
H 1.325 1.307 -1.607
C -4.359 -0.992 2.701
H 0.441 1.561 1.506
H -3.129 0.468 3.720
H -1.690 -1.301 -0.876
C 3.026 0.266 -2.450
C -0.420 0.106 0.156
H -5.084 -0.263 0.127
C -1.696 1.658 1.684
C 0.839 -0.734 -0.055
H 0.738 -1.291 -0.995
H -5.270 -2.389 1.326
O 3.541 2.362 -3.632
C -3.101 -0.138 2.810
H 3.461 -1.360 0.981
C 2.310 0.954 -1.290
H -3.821 1.445 1.593
H 4.830 -0.892 -2.649
H -5.238 -0.339 2.704
C -4.351 -1.809 1.413
H 4.802 0.566 -0.004
H 2.883 1.839 -1.000
H 2.502 -0.675 -2.654
H 3.016 2.878 -3.017
C 2.950 1.073 -3.737
H -3.014 0.726 -0.534
C -1.659 -0.786 0.089
H 1.907 1.159 -4.059
C 4.614 -0.355 -0.562
H -4.160 -1.493 -0.720

## OC[C@H]1CCC[C@@H](C[C@H]2CC[C@H]3CCCC[C@H]3C2)C1, C18H32O

Rotational constants (GHz): 0.816, 0.139, 0.135

51
C18H32O
H -1.489 0.784 2.909
C -0.716 2.722 2.363
C -0.405 -5.357 -1.263
C 2.858 3.902 1.366
H -1.901 -0.177 -1.419
H -1.081 -6.087 -2.935
H -2.792 -1.778 -3.097
C 0.470 1.269 0.112
C -0.609 -1.586 -0.406
O -0.262 -6.137 -2.441
H 2.651 4.974 1.294
H 0.365 -3.569 -2.113
C 1.534 3.424 -0.713
H -1.043 -1.678 -3.171
H 1.560 2.966 -1.705
H 0.186 4.439 1.460
H 3.830 3.798 1.852
H -0.545 3.074 -0.352
C -0.650 1.198 2.345
H -1.356 -3.430 0.400
H -1.613 0.949 0.462
C 2.897 3.307 -0.038
H 3.196 2.257 0.023
H 0.484 -5.562 -0.668
C -0.593 -0.880 0.948
C -1.879 -2.011 -2.548
H -2.740 -1.507 -0.638
H 1.423 0.919 0.522
H -0.675 3.090 3.391
H 2.026 2.187 2.353
H 3.653 3.811 -0.642
H 0.399 -3.335 0.356
C 0.400 3.366 1.540
H 0.435 0.922 -0.924
H -1.275 -5.689 -0.684
C 0.409 2.798 0.113
C -1.764 -3.515 -2.328
H -2.643 -3.869 -1.777
H -1.432 -1.259 1.544
H 0.260 0.855 2.847
H 0.318 -1.171 1.482
H -1.681 3.035 1.953
H -1.758 -4.026 -3.294
C 1.771 3.239 2.205
C -1.851 -1.250 -1.227
C -0.665 0.645 0.922
H 0.270 -1.271 -0.980
H 1.728 3.691 3.200
C -0.507 -3.097 -0.210
C -0.513 -3.865 -1.529
H 1.311 4.485 -0.861

## OC[C@H]1CCC[C@]2(Cl)[C@H](C(F)F)C[C@]2(S)N1, C10H16ClF2NOS

Rotational constants (GHz): 0.701, 0.297, 0.278

32
C10H16ClF2NOS
C -1.684 -1.876 -2.479
H -2.173 -2.305 -0.467
H 2.734 0.182 -1.240
Cl 0.283 -2.637 0.642
H 1.066 -1.696 -1.991
C 2.158 -0.472 -0.582
H 0.507 -0.024 -1.903
C -2.088 -0.120 -0.624
H -3.077 -0.038 -0.186
C 0.864 -0.866 -1.312
H -1.974 0.593 -1.440
C -0.887 -0.011 0.349
C 1.031 2.045 2.173
O 0.150 3.163 2.099
H -2.072 0.667 2.248
H -1.168 -1.163 -3.121
C 1.978 0.202 0.779
F -1.144 -3.104 -2.699
H 2.759 -1.368 -0.427
H 0.043 3.527 2.978
H 1.556 -0.511 1.489
N -0.180 1.214 0.159
H -0.789 2.006 0.319
S -1.383 -0.469 2.071
F -2.983 -1.929 -2.884
H 2.029 2.359 2.491
C -0.259 -1.267 -0.375
C 1.123 1.456 0.772
H 0.650 1.299 2.872
H 1.604 2.212 0.144
C -1.636 -1.537 -1.020
H 2.964 0.468 1.165

## OC[C@H]1CCC[C@]2(Cl)[C@@H](C(F)F)C[C@@]2(S)N1, C10H16ClF2NOS

Rotational constants (GHz): 0.700, 0.309, 0.283

32
C10H16ClF2NOS
H 2.830 -0.472 2.480
C 0.067 -0.744 -2.133
H 0.788 -2.397 -0.942
C 2.367 -1.441 2.316
C -0.066 -0.474 2.211
H -2.262 0.601 -1.298
H 2.049 -1.264 -1.382
H -0.147 3.088 -0.175
C -0.557 -0.253 0.763
O -0.563 3.476 -0.953
C -1.679 2.660 -1.242
F 3.223 -2.203 1.585
H -2.528 2.925 -0.600
F 2.219 -2.049 3.527
C 1.010 -1.336 -1.066
S -1.735 -1.645 0.340
N -1.012 1.032 0.360
H 0.519 -0.933 -3.107
C -0.261 0.754 -2.046
C 1.033 -1.394 1.635
H -0.762 -0.903 2.926
C -1.360 1.182 -1.064
H 0.635 1.347 -1.882
H 0.674 -2.417 1.535
C 0.869 -0.661 0.281
H -0.645 1.047 -3.026
H -1.967 2.860 -2.273
H -0.872 -1.302 -2.132
H -1.816 1.297 0.920
H -2.349 -1.630 1.528
H 0.358 0.452 2.600
Cl 1.940 0.797 0.316